Calculated geometry (gas phase, Å, at the energy minimum)

28
C13H12N2O
H 1.419 0.620 -3.507
O 1.949 0.892 1.418
C 0.985 -0.583 3.024
C -1.338 -0.301 2.076
C -0.506 -0.378 3.127
C 1.876 1.753 3.640
C 0.020 0.265 -1.920
H 2.638 1.394 4.334
C 0.462 0.202 -3.232
C -0.904 -0.417 0.695
H 1.233 -1.351 2.295
C -1.224 -0.272 -1.574
C -0.335 -0.399 -4.209
C 1.650 0.714 2.578
N -1.731 -0.218 -0.263
N 0.497 -0.520 -6.661
H -3.001 -1.227 -2.280
H 1.380 -0.884 3.994
C -1.586 -0.921 -3.869
H 2.201 2.686 3.192
H 0.962 1.906 4.215
H -0.918 -0.246 4.119
H -2.394 -0.123 2.229
C 0.124 -0.465 -5.565
H 0.629 0.747 -1.167
H -2.201 -1.374 -4.632
C -2.031 -0.843 -2.561
H 0.142 -0.659 0.502

Structure: CC(=O)C/C=C\C=N\c1ccc(C#N)cc1

14
C3H7FNOP
H -0.632 0.483 2.888
H -0.218 1.339 -0.334
O -0.334 -1.467 1.057
H 0.131 1.693 1.839
C -0.698 -0.394 -1.446
F 1.502 0.597 -2.434
C 0.105 0.638 2.105
C -0.241 -0.257 0.943
H -1.200 -1.322 -1.169
H 1.075 0.339 2.495
P 0.824 -0.862 -2.368
N -0.469 0.372 -0.244
H -1.354 0.163 -2.114
H 1.509 -1.322 -1.219

Structure: CC(=O)NC[P@@H]F

22
C8H12O2
C 3.714 1.741 0.009
C 1.821 0.376 -0.047
O 1.700 0.618 -1.221
H -4.578 -2.635 1.057
H 4.443 2.058 0.746
H 3.188 2.597 -0.404
H -0.104 -1.303 -0.952
H -2.346 -0.511 -1.828
C -1.300 0.267 -0.112
O 2.804 0.889 0.712
H -3.204 0.774 -1.000
H 4.195 1.196 -0.799
H -0.811 1.062 -0.674
H -1.551 0.664 0.875
C -3.379 -1.106 -0.111
H 1.531 -1.430 0.977
C -2.591 -0.114 -0.841
H -0.846 -1.709 0.588
C -4.011 -1.920 0.516
C -0.348 -0.911 0.036
C 0.937 -0.540 0.757
H 0.736 -0.065 1.718

Structure: C#CCCCCC(=O)OC

29
C8H17NO2S
C -1.296 -1.750 -2.260
O 1.643 0.024 0.583
H 0.731 1.014 -1.822
H -2.839 0.141 -1.080
C 0.408 0.065 -2.251
H 0.163 0.242 -3.299
H 0.252 -1.764 -0.160
H 1.912 2.000 1.137
H -1.639 1.436 -0.962
H 1.782 1.106 4.837
C 0.310 0.202 0.627
H -0.489 -2.480 -2.351
H -2.121 -2.213 -1.723
H -1.631 -1.490 -3.264
N -1.606 -1.337 0.668
C 2.447 1.056 1.178
H -2.156 0.841 -2.543
O -0.227 1.137 1.169
C 1.501 1.169 3.788
C -0.814 -0.500 -1.528
S 2.969 0.704 2.850
H -2.096 -0.517 1.005
H 3.351 1.096 0.579
C -1.928 0.545 -1.518
H -1.322 -1.859 1.486
H 0.675 0.492 3.595
C -0.431 -0.917 -0.084
H 1.248 -0.629 -2.210
H 1.202 2.187 3.553

Structure: CSCOC(=O)[C@@H](N)C(C)(C)C